**Calculated reaction energies (gas phase, 298.15 K, machine-learned potential, ±0.6 kcal/mol)**

reaction: reaction enthalpy (kcal/mol); Gibbs energy of reaction (kcal/mol)
- [SiH3]OCC1CO1 + methane, C = methyloxirane, CC1CO1 + CO[SiH3]: 4.7; 2.3
- [SiH3]OCC1CO1 + water, O = OCC(O)CO[SiH3]: -24.3; -13.8
- [SiH3]OCC1CO1 + chlorine, ClCl = [SiH3]OC(Cl)C1CO1 + hydrogen chloride, Cl: -32.3; -30.6
- CCOC1CC(NC)S1 + chlorine, ClCl = CNC1CC(OC(C)Cl)S1 + hydrogen chloride, Cl: -31.5; -30.6
- CCOC1CC(NC)S1 + methane, C = ethane, CC + CNC1CC(OC)S1: 6.2; 5.2
- CCOC1CC(NC)S1 + chlorine, ClCl = CCOC1(Cl)CC(NC)S1 + hydrogen chloride, Cl: -32.1; -31.5
- CCOC1CC(NC)S1 + hydrogen peroxide, OO = CCOC1CC(NC)S1=O + water, O: -50.0; -49.1
- C=CS(C)=O + hydrogen chloride, Cl = CC(Cl)S(C)=O: -16.7; -6.3
- C=CS(C)=O + hydrogen bromide, Br = CS(=O)CCBr: -16.9; -6.9
- C=CS(C)=O + water, O = CC(O)S(C)=O: -16.0; -4.7
- C=CS(C)=O + water, O = CS(=O)CCO: -12.1; -0.8
- C=CS(C)=O + chlorine, ClCl = C=CS(=O)CCl + hydrogen chloride, Cl: -24.9; -24.5
- C=CS(C)=O + hydrogen bromide, Br = CC(Br)S(C)=O: -18.8; -8.3
- C=CS(C)=O + 1,3-butadiene, C=CC=C = CS(=O)C1CC=CCC1: -41.2; -26.9
- C=CS(C)=O + bromine, BrBr = CS(=O)C(Br)CBr: -26.4; -15.6
- CSC1CC(O)OC1=O = CSC1C=COC1=O + water, O: 18.0; 6.1
- CSC1CC(O)OC1=O = CSC1CC(=O)OC1=O + hydrogen, [H][H]: 10.1; 0.9
- CSC1CC(O)OC1=O + chlorine, ClCl = CSC1C(=O)OC(O)C1Cl + hydrogen chloride, Cl: -26.6; -26.3
- CSC1CC(O)OC1=O + hydrogen peroxide, OO = CS(=O)C1CC(O)OC1=O + water, O: -55.4; -53.3
- CSC1CC(O)OC1=O + chlorine, ClCl = CSC1CC(O)(Cl)OC1=O + hydrogen chloride, Cl: -30.5; -30.3
- O=CCCOC(F)(F)F + chlorine, ClCl = O=CC(Cl)COC(F)(F)F + hydrogen chloride, Cl: -25.6; -24.8
- O=CCCOC(F)(F)F + hydrogen cyanide, C#N = N#CC(O)CCOC(F)(F)F: -13.8; -2.4
- O=CCCOC(F)(F)F + methane, C = acetaldehyde, CC=O + CCOC(F)(F)F: 0.9; -1.2
- O=CCCOC(F)(F)F + hydrogen peroxide, OO = O=C(O)CCOC(F)(F)F + water, O: -88.6; -87.3
- O=CCCOC(F)(F)F + methanol, CO = COC(O)CCOC(F)(F)F: -13.1; 0.2
- O=CCCOC(F)(F)F + water, O = OC(O)CCOC(F)(F)F: -8.7; 3.5
- O=CCCOC(F)(F)F + hydrogen, [H][H] = OCCCOC(F)(F)F: -18.4; -9.4
- O=CCCOC(F)(F)F + chlorine, ClCl = O=CCC(Cl)OC(F)(F)F + hydrogen chloride, Cl: -27.3; -26.3
- CC(=O)NCSCCl + water, O = acetic acid, CC(=O)O + NCSCCl: 5.0; 3.1
- CC(=O)NCSCCl + chlorine, ClCl = O=C(CCl)NCSCCl + hydrogen chloride, Cl: -25.8; -24.8
- CC(=O)NCSCCl + water, O = CC(=O)NCSCO + hydrogen chloride, Cl: 0.8; 1.8
- CC(=O)NCSCCl + methane, C = ethane, CC + O=CNCSCCl: 10.0; 9.4
- CC(=O)NCSCCl + chlorine, ClCl = CC(=O)NC(Cl)SCCl + hydrogen chloride, Cl: -27.2; -26.8
- CC(=O)NCSCCl + hydrogen peroxide, OO = CC(=O)NCS(=O)CCl + water, O: -50.0; -48.8
- CC1CC(Br)OC1=O + ammonia, N = CC1CC(N)OC1=O + hydrogen bromide, Br: -2.8; -2.1
- CC1CC(Br)OC1=O + chlorine, ClCl = CC1C(=O)OC(Br)C1Cl + hydrogen chloride, Cl: -26.3; -25.8
- CC1CC(Br)OC1=O + chlorine, ClCl = CC1(Cl)CC(Br)OC1=O + hydrogen chloride, Cl: -26.1; -25.4
- CC1CC(Br)OC1=O + hydrogen chloride, Cl = CC1CC(Cl)OC1=O + hydrogen bromide, Br: 1.2; 1.2
- CC1CC(Br)OC1=O = CC1C=COC1=O + hydrogen bromide, Br: 17.4; 6.6
- CC(C)CNS(C)(=O)=O + methane, C = ethane, CC + CCCNS(C)(=O)=O: 4.6; 3.4
- CC(C)CNS(C)(=O)=O + chlorine, ClCl = CC(C)(Cl)CNS(C)(=O)=O + hydrogen chloride, Cl: -34.2; -33.0
- CC(C)CNS(C)(=O)=O + chlorine, ClCl = CC(C)CNS(=O)(=O)CCl + hydrogen chloride, Cl: -23.8; -23.2